**Electron affinities of radicals (calculated, gas phase, 298.15 K, from a machine-learned potential, ±0.02 eV)**

radical: anion; electron affinity (eV)
[NH]Cc1cccnn1: [NH-]Cc1cccnn1; 1.263
COc1ccc([CH]C(C)=O)[nH]1: COc1ccc([CH-]C(C)=O)[nH]1; 1.632
NCC(=O)N[CH]C(=O)O: NCC(=O)N[CH-]C(=O)O; 1.770
[CH2]C(=O)NCN=CCO: [CH2-]C(=O)NCN=CCO; 1.921
COC1=CC=C(CC(C)=O)[N]1: COc1ccc(CC(C)=O)[n-]1; 2.030
[CH2]C(=O)Cc1ccc(OC)[nH]1: [CH2-]C(=O)Cc1ccc(OC)[nH]1; 2.329
OC1CCCC1[S]: OC1CCCC1[S-]; 2.482
CC(=O)[N]CN=CCO: CC(=O)[N-]CN=CCO; 3.050
COC(=O)c1cccnc1C([NH])=O: COC(=O)c1cccnc1C([NH-])=O; 3.176
NCC(=O)[N]CC(=O)O: NCC(=O)[N-]CC(=O)O; 3.778
NCC(=O)NCC([O])=O: NCC(=O)NCC(=O)[O-]; 4.007